Bond lengths and angles (computed, isolated molecules, atoms numbered as in the SMILES, hydrogens last)

**C=C(c1cncnc1)[C@@H](O)[C@@H]1CC[C@H]([C@H](C)CC(N)=O)C1**

bond: length (Å)
C1=C2: 1.339
C2-C3: 1.480
C3:C4: 1.393
C4:N5: 1.334
N5:C6: 1.331
C6:N7: 1.333
N7:C8: 1.334
C2-C9: 1.518
C9-O10: 1.420
C9-C11: 1.537
C11-C12: 1.537
C12-C13: 1.525
C13-C14: 1.532
C14-C15: 1.530
C15-C16: 1.525
C15-C17: 1.529
C17-C18: 1.517
C18-N19: 1.356
C18=O20: 1.219
C14-C21: 1.545
C8:C3: 1.399
C21-C11: 1.544

angle: value (degrees)
C1-C2-C3: 120.0
C1-C2-C9: 121.6
C3-C2-C9: 118.4
C2-C3-C4: 123.1
C2-C3-C8: 121.6
C4-C3-C8: 115.3
C3-C4-N5: 123.1
C4-N5-C6: 115.9
N5-C6-N7: 127.0
C6-N7-C8: 116.1
N7-C8-C3: 122.7
C2-C9-O10: 111.7
C2-C9-C11: 115.6
O10-C9-C11: 105.3

**C=C(c1n[nH]nc1F)N(C#N)OC(=O)OCO**

bond: length (Å)
C1=C2: 1.331
C2-C3: 1.462
C3:N4: 1.337
N4:N5: 1.316
N5:N6: 1.326
N6:C7: 1.317
C7-F8: 1.311
C2-N9: 1.425
N9-C10: 1.350
C10#N11: 1.160
N9-O12: 1.406
O12-C13: 1.372
C13=O14: 1.194
C13-O15: 1.319
O15-C16: 1.453
C16-O17: 1.372
C7:C3: 1.404

angle: value (degrees)
C1-C2-C3: 124.1
C1-C2-N9: 123.1
C3-C2-N9: 112.6
C2-C3-N4: 122.0
C2-C3-C7: 131.2
N4-C3-C7: 106.8
C3-N4-N5: 103.6
N4-N5-N6: 117.2
N5-N6-C7: 101.9
N6-C7-F8: 121.3
N6-C7-C3: 110.6
F8-C7-C3: 128.1
C2-N9-C10: 118.8
C2-N9-O12: 113.7

**C=C(c1nc(F)c(C)nc1Br)C(F)F**

bond: length (Å)
C1=C2: 1.332
C2-C3: 1.477
C3:N4: 1.346
N4:C5: 1.299
C5-F6: 1.331
C5:C7: 1.398
C7-C8: 1.492
C7:N9: 1.328
N9:C10: 1.326
C10-Br11: 1.887
C2-C12: 1.504
C12-F13: 1.353
C12-F14: 1.363
C10:C3: 1.397

angle: value (degrees)
C1-C2-C3: 124.5
C1-C2-C12: 121.4
C3-C2-C12: 114.0
C2-C3-N4: 114.9
C2-C3-C10: 126.8
N4-C3-C10: 118.3
C3-N4-C5: 117.8
N4-C5-F6: 116.9
N4-C5-C7: 124.7
F6-C5-C7: 118.4
C5-C7-C8: 122.5
C5-C7-N9: 117.6
C8-C7-N9: 119.9
C7-N9-C10: 118.9

**C=C(c1nc(N)cnc1F)C(C)(C)C**

bond: length (Å)
C1=C2: 1.335
C2-C3: 1.490
C3:N4: 1.336
N4:C5: 1.332
C5-N6: 1.383
C5:C7: 1.399
C7:N8: 1.329
N8:C9: 1.309
C9-F10: 1.335
C2-C11: 1.522
C11-C12: 1.533
C11-C13: 1.533
C11-C14: 1.525
C9:C3: 1.394

angle: value (degrees)
C1-C2-C3: 117.7
C1-C2-C11: 125.0
C3-C2-C11: 117.3
C2-C3-N4: 119.2
C2-C3-C9: 122.0
N4-C3-C9: 118.9
C3-N4-C5: 118.2
N4-C5-N6: 117.1
N4-C5-C7: 121.1
N6-C5-C7: 121.8
C5-C7-N8: 121.2
C7-N8-C9: 116.5
N8-C9-F10: 116.3
N8-C9-C3: 124.1

**C=C(c1ncn[nH]1)S(=O)(=O)CNN**

bond: length (Å)
C1=C2: 1.335
C2-C3: 1.462
C3:N4: 1.325
N4:C5: 1.356
C5:N6: 1.323
N6:N7: 1.346
C2-S8: 1.774
S8=O9: 1.433
S8=O10: 1.441
S8-C11: 1.807
C11-N12: 1.426
N12-N13: 1.423
N7:C3: 1.346

angle: value (degrees)
C1-C2-C3: 123.1
C1-C2-S8: 118.8
C3-C2-S8: 118.1
C2-C3-N4: 125.2
C2-C3-N7: 125.0
N4-C3-N7: 109.8
C3-N4-C5: 102.5
N4-C5-N6: 115.2
C5-N6-N7: 102.1
N6-N7-C3: 110.4
C2-S8-O9: 107.8
C2-S8-O10: 107.5
C2-S8-C11: 102.4
O9-S8-O10: 120.6

**C=C(c1ncns1)S(N)(=O)=O**

bond: length (Å)
C1=C2: 1.334
C2-C3: 1.464
C3:N4: 1.315
N4:C5: 1.362
C5:N6: 1.313
N6:S7: 1.644
C2-S8: 1.781
S8-N9: 1.624
S8=O10: 1.424
S8=O11: 1.422
S7:C3: 1.712

angle: value (degrees)
C1-C2-C3: 124.2
C1-C2-S8: 119.5
C3-C2-S8: 116.2
C2-C3-N4: 124.4
C2-C3-S7: 124.2
N4-C3-S7: 111.4
C3-N4-C5: 108.5
N4-C5-N6: 119.8
C5-N6-S7: 107.4
N6-S7-C3: 93.0
C2-S8-N9: 105.7
C2-S8-O10: 107.2
C2-S8-O11: 105.9
N9-S8-O10: 107.1